## Conformers of CS(=O)(=O)[C@]1(F)C[C@H](N)N1, calculated (gas phase, atoms numbered as in the SMILES, hydrogens last, ±0.1 kcal/mol)

{"conformer": "1", "shape": "C1-S2-C5-F6 43°; C7-C8-N9-H17 -175°; hydrogen bond N9-H···O3 2.24 Å", "energy_above_the_lowest_kcal_per_mol": 0.00}
{"conformer": "2", "shape": "C1-S2-C5-F6 -52°; C7-C8-N9-H17 86°; hydrogen bond N9-H···O4 2.23 Å", "energy_above_the_lowest_kcal_per_mol": 1.86}
{"conformer": "3", "shape": "C1-S2-C5-F6 46°; C7-C8-N9-H17 -60°", "energy_above_the_lowest_kcal_per_mol": 1.92}
{"conformer": "4", "shape": "C1-S2-C5-F6 -68°; C7-C8-N9-H17 -179°", "energy_above_the_lowest_kcal_per_mol": 2.59}
{"conformer": "5", "shape": "C1-S2-C5-F6 -177°; C7-C8-N9-H17 -62°", "energy_above_the_lowest_kcal_per_mol": 4.09}